**Computed bond dissociation enthalpy by substituent (gas phase, 298.15 K, machine-learned potential, ±0.02 eV)**

substituent: molecule | product | bond dissociation enthalpy (eV)
dimethylamino: CN(C)C1=CC1CC(=O)O | CN(C)C1=C[C]1CC(=O)O + [H] | 4.093
acetamido: CC(=O)NC1=CC1CC(=O)O | CC(=O)NC1=C[C]1CC(=O)O + [H] | 4.162
methoxymethyl: COCC1=CC1CC(=O)O | COCC1=C[C]1CC(=O)O + [H] | 4.268
trifluoromethoxy: O=C(O)CC1C=C1OC(F)(F)F | O=C(O)C[C]1C=C1OC(F)(F)F + [H] | 4.274
ethynyl: C#CC1=CC1CC(=O)O | C#CC1=C[C]1CC(=O)O + [H] | 4.276
vinyl: C=CC1=CC1CC(=O)O | C=CC1=C[C]1CC(=O)O + [H] | 4.281
H: O=C(O)CC1C=C1 | O=C(O)C[C]1C=C1 + [H] | 4.335

isopropenyl: C=C(C)CC(=O)CC(O)CO | C=C(C)CC(=O)C[CH]CO + [OH] | 4.183
acetoxy: CC(=O)OCC(=O)CC(O)CO | CC(=O)OCC(=O)C[CH]CO + [OH] | 4.195
nitro: O=C(CC(O)CO)C[N+](=O)[O-] | O=C(C[CH]CO)C[N+](=O)[O-] + [OH] | 4.242
H: CC(=O)CC(O)CO | CC(=O)C[CH]CO + [OH] | 4.263
4-nitrophenyl: O=C(Cc1ccc([N+](=O)[O-])cc1)CC(O)CO | O=C(C[CH]CO)Cc1ccc([N+](=O)[O-])cc1 + [OH] | 4.271
trimethylsilyl: C[Si](C)(C)CC(=O)CC(O)CO | C[Si](C)(C)CC(=O)C[CH]CO + [OH] | 4.319

benzyl: O=[N+]([O-])N1CCC(Cc2ccccc2)CC1 | O=[N+]([O-])N1[CH]CC(Cc2ccccc2)CC1 + [H] | 3.955
dimethylamino: CN(C)C1CCN([N+](=O)[O-])CC1 | CN(C)C1C[CH]N([N+](=O)[O-])CC1 + [H] | 4.018
cyclopropyl: O=[N+]([O-])N1CCC(C2CC2)CC1 | O=[N+]([O-])N1[CH]CC(C2CC2)CC1 + [H] | 4.024
amino: NC1CCN([N+](=O)[O-])CC1 | NC1C[CH]N([N+](=O)[O-])CC1 + [H] | 4.025
tert-butyl: CC(C)(C)C1CCN([N+](=O)[O-])CC1 | CC(C)(C)C1C[CH]N([N+](=O)[O-])CC1 + [H] | 4.025
aminomethyl: NCC1CCN([N+](=O)[O-])CC1 | NCC1C[CH]N([N+](=O)[O-])CC1 + [H] | 4.025
vinyl: C=CC1CCN([N+](=O)[O-])CC1 | C=CC1C[CH]N([N+](=O)[O-])CC1 + [H] | 4.028
H: O=[N+]([O-])N1CCCCC1 | O=[N+]([O-])N1[CH]CCCC1 + [H] | 4.031
ethyl: CCC1CCN([N+](=O)[O-])CC1 | CCC1C[CH]N([N+](=O)[O-])CC1 + [H] | 4.034
methyl: CC1CCN([N+](=O)[O-])CC1 | CC1C[CH]N([N+](=O)[O-])CC1 + [H] | 4.035
ethynyl: C#CC1CCN([N+](=O)[O-])CC1 | C#CC1C[CH]N([N+](=O)[O-])CC1 + [H] | 4.035
carbamoyl: NC(=O)C1CCN([N+](=O)[O-])CC1 | NC(=O)C1C[CH]N([N+](=O)[O-])CC1 + [H] | 4.035
methoxycarbonyl: COC(=O)C1CCN([N+](=O)[O-])CC1 | COC(=O)C1C[CH]N([N+](=O)[O-])CC1 + [H] | 4.036
methylthio: CSC1CCN([N+](=O)[O-])CC1 | CSC1C[CH]N([N+](=O)[O-])CC1 + [H] | 4.037
formyl: O=CC1CCN([N+](=O)[O-])CC1 | O=CC1C[CH]N([N+](=O)[O-])CC1 + [H] | 4.037
mercapto: O=[N+]([O-])N1CCC(S)CC1 | O=[N+]([O-])N1[CH]CC(S)CC1 + [H] | 4.037
isopropyl: CC(C)C1CCN([N+](=O)[O-])CC1 | CC(C)C1C[CH]N([N+](=O)[O-])CC1 + [H] | 4.037
phenyl: O=[N+]([O-])N1CCC(c2ccccc2)CC1 | O=[N+]([O-])N1[CH]CC(c2ccccc2)CC1 + [H] | 4.044
trifluoromethyl: O=[N+]([O-])N1CCC(C(F)(F)F)CC1 | O=[N+]([O-])N1[CH]CC(C(F)(F)F)CC1 + [H] | 4.049
carboxy: O=C(O)C1CCN([N+](=O)[O-])CC1 | O=C(O)C1C[CH]N([N+](=O)[O-])CC1 + [H] | 4.052
methoxy: COC1CCN([N+](=O)[O-])CC1 | COC1C[CH]N([N+](=O)[O-])CC1 + [H] | 4.052
methylsulfonyl: CS(=O)(=O)C1CCN([N+](=O)[O-])CC1 | CS(=O)(=O)C1C[CH]N([N+](=O)[O-])CC1 + [H] | 4.053
acetoxy: CC(=O)OC1CCN([N+](=O)[O-])CC1 | CC(=O)OC1C[CH]N([N+](=O)[O-])CC1 + [H] | 4.053
nitro: O=[N+]([O-])C1CCN([N+](=O)[O-])CC1 | O=[N+]([O-])C1C[CH]N([N+](=O)[O-])CC1 + [H] | 4.060
acetamido: CC(=O)NC1CCN([N+](=O)[O-])CC1 | CC(=O)NC1C[CH]N([N+](=O)[O-])CC1 + [H] | 4.061
hydroxymethyl: O=[N+]([O-])N1CCC(CO)CC1 | O=[N+]([O-])N1[CH]CC(CO)CC1 + [H] | 4.077
acetyl: CC(=O)C1CCN([N+](=O)[O-])CC1 | CC(=O)C1C[CH]N([N+](=O)[O-])CC1 + [H] | 4.083
bromo: O=[N+]([O-])N1CCC(Br)CC1 | O=[N+]([O-])N1[CH]CC(Br)CC1 + [H] | 4.093
chloro: O=[N+]([O-])N1CCC(Cl)CC1 | O=[N+]([O-])N1[CH]CC(Cl)CC1 + [H] | 4.096
hydroxy: O=[N+]([O-])N1CCC(O)CC1 | O=[N+]([O-])N1[CH]CC(O)CC1 + [H] | 4.097
fluoro: O=[N+]([O-])N1CCC(F)CC1 | O=[N+]([O-])N1[CH]CC(F)CC1 + [H] | 4.105
cyano: N#CC1CCN([N+](=O)[O-])CC1 | N#CC1C[CH]N([N+](=O)[O-])CC1 + [H] | 4.108